# Computed geometry (gas phase, Å, at the energy minimum)

44
C16H23N3O2
H -3.3423 0.7214 3.6695
C 1.5272 0.2702 -0.6469
H 1.8973 1.6035 -3.0483
H 3.4642 -0.3499 -1.3109
H 6.0006 2.7165 0.7980
C -3.9630 0.4605 2.8087
C -1.9649 -2.0567 1.0601
C -0.5218 -1.0696 -0.4217
N -2.4014 -0.8962 1.5497
O -2.4944 1.8969 1.4865
C 0.4599 -0.7508 -2.6831
H -1.2330 -0.2395 -0.5028
N -0.7698 -2.0803 0.3126
H -4.3292 -4.1648 2.2167
C 2.8074 0.5122 -1.4419
H -4.9951 0.3921 3.1553
H 0.9001 1.1670 -0.7098
H -0.0567 -1.6311 -3.0688
C -2.6166 -3.2676 1.2908
H -5.1660 -1.9898 3.1085
H -0.2163 0.1010 -2.8126
C -3.7892 -3.2483 2.0253
C 4.9333 2.8602 0.6536
C -3.5314 -0.8788 2.2748
C -3.8401 1.5787 1.7786
O 4.5612 0.4993 0.7154
C 0.7478 -0.9331 -1.1905
H 1.3338 -1.8419 -1.0365
H 3.3037 2.5704 -1.2811
C -4.2591 -2.0379 2.5236
C 1.7424 -0.5010 -3.4688
H 4.4944 3.0996 1.6202
C 4.3361 1.5632 0.1649
H -4.3003 2.4850 2.1687
H -2.1949 -4.1784 0.8944
H -4.3805 1.2945 0.8679
H 3.4350 0.8518 -3.4688
H 4.7674 3.6910 -0.0291
H 1.7798 0.1142 0.4021
C 2.5046 0.7000 -2.9202
H 1.5116 -0.3482 -4.5233
N 3.5349 1.6579 -0.9302
H 2.3805 -1.3868 -3.4083
H -2.0572 1.0434 1.3574
SMILES: CC(=O)N[C@@H]1CCC[C@H](/C=N/c2cccc(CCO)n2)C1